## Calculated bonds broken and formed (gas phase, 298.15 K, bond dissociation enthalpies in kJ/mol, ±2 kJ/mol)

COC(CN)NC(=O)c1ccccc1 + [H][H] -> NCC(O)NC(=O)c1ccccc1 + C
Broken: O-C in COC(CN)NC(=O)c1ccccc1 352.9, H-H in [H][H] 435.4
Formed: O-H in NCC(O)NC(=O)c1ccccc1 452.5, C-H in C 438.0
ΔH = 788.3 - 890.5 = -102.2 kJ/mol